Relaxed molecules: computed positions (Å); atoms in the order of the SMILES, hydrogens last

C=C(C)[C@H]1C(=O)N[C@H]1c1ccc(C#N)cc1

Bonds of each atom but hydrogen, with their lengths:
C1: C2 1.335, H17 1.080, H18 1.082
C2: C1 1.335, C3 1.500, C4 1.496
C3: C2 1.500, H19 1.092, H20 1.091, H21 1.088
C4: C2 1.496, C5 1.537, C8 1.582, H22 1.092
C5: C4 1.537, O6 1.200, N7 1.370
O6: C5 1.200
N7: C5 1.370, C8 1.460, H23 1.007
C8: C4 1.582, N7 1.460, C9 1.498, H24 1.092
C9: C8 1.498, C10 1.395, C16 1.395
C10: C9 1.395, C11 1.386, H25 1.082
C11: C10 1.386, C12 1.396, H26 1.080
C12: C11 1.396, C13 1.435, C15 1.395
C13: C12 1.435, N14 1.158
N14: C13 1.158
C15: C12 1.395, C16 1.388, H27 1.080
C16: C9 1.395, C15 1.388, H28 1.079

atom	x (Å)	y (Å)	z (Å)
C1	1.318	2.500	-0.174
C2	0.540	1.746	-0.954
C3	-0.929	2.002	-1.121
C4	1.088	0.599	-1.743
C5	2.565	0.220	-1.548
O6	3.623	0.753	-1.742
N7	2.226	-1.015	-1.061
C8	0.785	-0.874	-1.251
C9	-0.058	-1.063	-0.027
C10	-1.337	-1.605	-0.153
C11	-2.163	-1.743	0.952
C12	-1.703	-1.340	2.207
C13	-2.552	-1.481	3.355
N14	-3.241	-1.597	4.279
C15	-0.421	-0.808	2.347
C16	0.396	-0.673	1.233
H17	2.381	2.325	-0.094
H18	0.899	3.331	0.377
H19	-1.165	2.190	-2.170
H20	-1.516	1.138	-0.806
H21	-1.245	2.863	-0.536
H22	0.842	0.712	-2.801
H23	2.792	-1.831	-0.894
H24	0.401	-1.496	-2.062
H25	-1.689	-1.921	-1.126
H26	-3.153	-2.164	0.853
H27	-0.072	-0.505	3.323
H28	1.388	-0.261	1.339

CP(C)CNC(=O)CC(F)F

Bonds of each atom but hydrogen, with their lengths:
C1: P2 1.838, H12 1.091, H13 1.089, H14 1.090
P2: C1 1.838, C3 1.832, C4 1.855
C3: P2 1.832, H15 1.089, H16 1.089, H17 1.091
C4: P2 1.855, N5 1.449, H18 1.089, H19 1.091
N5: C4 1.449, C6 1.352, H20 1.004
C6: N5 1.352, O7 1.220, C8 1.516
O7: C6 1.220
C8: C6 1.516, C9 1.506, H21 1.088, H22 1.089
C9: C8 1.506, F10 1.357, F11 1.363, H23 1.087
F10: C9 1.357
F11: C9 1.363

atom	x (Å)	y (Å)	z (Å)
C1	-0.487	-1.814	2.107
P2	-1.617	-1.838	0.658
C3	-2.121	-0.077	0.651
C4	-0.368	-1.828	-0.714
N5	0.665	-0.813	-0.655
C6	0.575	0.341	-1.353
O7	-0.345	0.600	-2.111
C8	1.705	1.329	-1.142
C9	1.144	2.623	-0.614
F10	2.131	3.549	-0.522
F11	0.664	2.427	0.647
H12	0.206	-0.972	2.080
H13	-1.084	-1.733	3.014
H14	0.074	-2.747	2.161
H15	-1.271	0.598	0.738
H16	-2.658	0.148	-0.269
H17	-2.792	0.094	1.494
H18	-0.907	-1.682	-1.649
H19	0.099	-2.813	-0.747
H20	1.414	-0.914	0.006
H21	2.166	1.525	-2.108
H22	2.466	0.975	-0.448
H23	0.339	3.024	-1.224

C/C(=C/CCO)CC#N

Bonds of each atom but hydrogen, with their lengths:
C1: C2 1.499, H10 1.088, H11 1.091, H12 1.092
C2: C1 1.499, C3 1.338, C7 1.513
C3: C2 1.338, C4 1.499, H13 1.085
C4: C3 1.499, C5 1.527, H14 1.092, H15 1.090
C5: C4 1.527, O6 1.416, H16 1.087, H17 1.093
O6: C5 1.416, H18 0.960
C7: C2 1.513, C8 1.467, H19 1.091, H20 1.086
C8: C7 1.467, N9 1.156
N9: C8 1.156

atom	x (Å)	y (Å)	z (Å)
C1	2.189	-0.888	0.524
C2	0.804	-0.316	0.554
C3	0.553	0.960	0.238
C4	-0.780	1.644	0.199
C5	-1.426	1.561	-1.182
O6	-1.775	0.233	-1.527
C7	-0.280	-1.285	0.973
C8	-0.385	-2.380	0.003
N9	-0.430	-3.217	-0.793
H10	2.913	-0.144	0.200
H11	2.479	-1.244	1.514
H12	2.243	-1.744	-0.152
H13	1.404	1.564	-0.060
H14	-0.650	2.697	0.457
H15	-1.473	1.220	0.926
H16	-2.357	2.123	-1.186
H17	-0.765	1.999	-1.934
H18	-0.974	-0.252	-1.737
H19	-0.039	-1.721	1.944
H20	-1.253	-0.807	1.038

CS(=O)(=O)Cc1cccc(C(=O)N=[N+]=[N-])c1

Bonds of each atom but hydrogen, with their lengths:
C1: S2 1.766, H17 1.088, H18 1.086, H19 1.086
S2: C1 1.766, O3 1.435, O4 1.434, C5 1.789
O3: S2 1.435
O4: S2 1.434
C5: S2 1.789, C6 1.498, H20 1.089, H21 1.091
C6: C5 1.498, C7 1.398, C16 1.388
C7: C6 1.398, C8 1.388, H22 1.081
C8: C7 1.388, C9 1.391, H23 1.081
C9: C8 1.391, C10 1.393, H24 1.080
C10: C9 1.393, C11 1.481, C16 1.396
C11: C10 1.481, O12 1.208, N13 1.422
O12: C11 1.208
N13: C11 1.422, N14 1.250
N14: N13 1.250, N15 1.122
N15: N14 1.122
C16: C6 1.388, C10 1.396, H25 1.081

atom	x (Å)	y (Å)	z (Å)
C1	1.631	1.528	2.025
S2	2.764	0.252	1.572
O3	2.505	-0.887	2.405
O4	4.081	0.816	1.512
C5	2.296	-0.170	-0.102
C6	0.871	-0.612	-0.234
C7	0.455	-1.847	0.273
C8	-0.872	-2.239	0.166
C9	-1.803	-1.407	-0.446
C10	-1.395	-0.175	-0.951
C11	-2.333	0.766	-1.606
O12	-2.018	1.852	-2.032
N13	-3.658	0.254	-1.680
N14	-4.435	1.067	-2.226
N15	-5.203	1.733	-2.701
C16	-0.060	0.218	-0.844
H17	1.905	1.811	3.039
H18	0.618	1.137	2.000
H19	1.752	2.372	1.352
H20	2.515	0.703	-0.715
H21	3.005	-0.960	-0.355
H22	1.173	-2.486	0.767
H23	-1.184	-3.195	0.562
H24	-2.837	-1.706	-0.532
H25	0.229	1.178	-1.249

O=[N+]([O-])OCc1cccs1

Bonds of each atom but hydrogen, with their lengths:
O1: N2 1.206
N2: O1 1.206, O3 1.198, O4 1.405
O3: N2 1.198
O4: N2 1.405, C5 1.448
C5: O4 1.448, C6 1.486, H11 1.087, H12 1.087
C6: C5 1.486, C7 1.371, S10 1.719
C7: C6 1.371, C8 1.419, H13 1.078
C8: C7 1.419, C9 1.367, H14 1.079
C9: C8 1.367, S10 1.707, H15 1.077
S10: C6 1.719, C9 1.707

atom	x (Å)	y (Å)	z (Å)
O1	0.046	-2.482	0.676
N2	-0.885	-2.491	-0.091
O3	-1.922	-3.086	-0.023
O4	-0.777	-1.720	-1.260
C5	0.392	-0.865	-1.283
C6	0.234	0.353	-0.447
C7	0.708	0.573	0.820
C8	0.357	1.853	1.321
C9	-0.377	2.579	0.425
S10	-0.643	1.715	-1.023
H11	1.265	-1.437	-0.980
H12	0.465	-0.625	-2.341
H13	1.275	-0.164	1.366
H14	0.634	2.219	2.297
H15	-0.771	3.575	0.542

C#C/C=C\OC[C@H]1CO1

Bonds of each atom but hydrogen, with their lengths:
C1: C2 1.208, H10 1.061
C2: C1 1.208, C3 1.420
C3: C2 1.420, C4 1.339, H11 1.079
C4: C3 1.339, O5 1.352, H12 1.082
O5: C4 1.352, C6 1.414
C6: O5 1.414, C7 1.504, H13 1.094, H14 1.089
C7: C6 1.504, C8 1.459, O9 1.425, H15 1.085
C8: C7 1.459, O9 1.436, H16 1.081, H17 1.082
O9: C7 1.425, C8 1.436

atom	x (Å)	y (Å)	z (Å)
C1	-2.983	1.903	0.756
C2	-2.529	0.784	0.724
C3	-2.007	-0.537	0.707
C4	-0.965	-0.910	-0.047
O5	-0.357	-0.047	-0.892
C6	0.876	-0.480	-1.432
C7	2.023	-0.288	-0.479
C8	1.900	0.556	0.705
O9	1.861	-0.876	0.809
H10	-3.382	2.886	0.777
H11	-2.468	-1.285	1.334
H12	-0.571	-1.917	-0.018
H13	0.812	-1.532	-1.725
H14	1.042	0.119	-2.326
H15	3.004	-0.434	-0.920
H16	0.957	1.046	0.902
H17	2.787	1.013	1.123

CS(=O)(=O)/C=C/C=C/C=C\C=O

Bonds of each atom but hydrogen, with their lengths:
C1: S2 1.765, H13 1.087, H14 1.085, H15 1.086
S2: C1 1.765, O3 1.433, O4 1.434, C5 1.753
O3: S2 1.433
O4: S2 1.434
C5: S2 1.753, C6 1.339, H16 1.083
C6: C5 1.339, C7 1.444, H17 1.085
C7: C6 1.444, C8 1.349, H18 1.085
C8: C7 1.349, C9 1.445, H19 1.082
C9: C8 1.445, C10 1.351, H20 1.085
C10: C9 1.351, C11 1.466, H21 1.081
C11: C10 1.466, O12 1.212, H22 1.100
O12: C11 1.212

atom	x (Å)	y (Å)	z (Å)
C1	-2.413	2.780	2.328
S2	-1.257	3.033	1.018
O3	-0.505	4.214	1.324
O4	-1.964	2.919	-0.224
C5	-0.171	1.665	1.161
C6	-0.121	0.740	0.194
C7	0.803	-0.370	0.199
C8	0.845	-1.284	-0.792
C9	1.779	-2.387	-0.777
C10	1.900	-3.357	-1.710
C11	1.080	-3.465	-2.921
O12	1.222	-4.362	-3.724
H13	-3.084	3.635	2.302
H14	-2.959	1.859	2.150
H15	-1.878	2.752	3.273
H16	0.479	1.671	2.027
H17	-0.801	0.840	-0.645
H18	1.488	-0.458	1.036
H19	0.156	-1.179	-1.620
H20	2.447	-2.421	0.077
H21	2.643	-4.133	-1.589
H22	0.314	-2.693	-3.086

CCOCc1ccc(C)cc1

Bonds of each atom but hydrogen, with their lengths:
C1: C2 1.509, H12 1.089, H13 1.088, H14 1.088
C2: C1 1.509, O3 1.416, H15 1.095, H16 1.096
O3: C2 1.416, C4 1.413
C4: O3 1.413, C5 1.509, H17 1.090, H18 1.097
C5: C4 1.509, C6 1.389, C11 1.395
C6: C5 1.389, C7 1.393, H19 1.083
C7: C6 1.393, C8 1.392, H20 1.083
C8: C7 1.392, C9 1.503, C10 1.397
C9: C8 1.503, H21 1.091, H22 1.088, H23 1.088
C10: C8 1.397, C11 1.388, H24 1.082
C11: C5 1.395, C10 1.388, H25 1.082

atom	x (Å)	y (Å)	z (Å)
C1	-1.082	-1.421	3.454
C2	-0.540	-0.289	2.616
O3	-1.623	0.304	1.923
C4	-1.207	1.350	1.069
C5	-0.421	0.863	-0.123
C6	0.759	1.484	-0.513
C7	1.469	1.030	-1.622
C8	1.019	-0.060	-2.361
C9	1.774	-0.541	-3.568
C10	-0.162	-0.687	-1.958
C11	-0.876	-0.231	-0.859
H12	-0.278	-1.888	4.021
H13	-1.833	-1.053	4.150
H14	-1.540	-2.175	2.817
H15	0.206	-0.657	1.904
H16	-0.055	0.466	3.245
H17	-2.124	1.840	0.743
H18	-0.612	2.083	1.627
H19	1.135	2.324	0.058
H20	2.391	1.522	-1.905
H21	1.410	-0.052	-4.473
H22	1.655	-1.614	-3.703
H23	2.836	-0.322	-3.479
H24	-0.523	-1.543	-2.513
H25	-1.782	-0.734	-0.549